**Bond dissociation enthalpy by substituent (computed, isolated molecules, 298.15 K, machine-learned potential, ±2 kJ/mol)**

| substituent | molecule | product | bond dissociation enthalpy (kJ/mol) |
| --- | --- | --- | --- |
| acetyl | CC(=O)CS(=O)(=O)NCBr | [CH2]C(C)=O + O=[S](=O)NCBr | 276 |
| vinyl | C=CCS(=O)(=O)NCBr | [CH2]C=C + O=[S](=O)NCBr | 255 |
| carboxy | O=C(O)CS(=O)(=O)NCBr | [CH2]C(=O)O + O=[S](=O)NCBr | 291 |
| isopropyl | CC(C)CS(=O)(=O)NCBr | [CH2]C(C)C + O=[S](=O)NCBr | 317 |
| methylsulfonyl | CS(=O)(=O)CS(=O)(=O)NCBr | [CH2]S(C)(=O)=O + O=[S](=O)NCBr | 319 |
| phenyl | O=S(=O)(Cc1ccccc1)NCBr | O=[S](=O)NCBr + [CH2]c1ccccc1 | 272 |
| tert-butyl | CC(C)(C)CS(=O)(=O)NCBr | [CH2]C(C)(C)C + O=[S](=O)NCBr | 316 |
| aminomethyl | NCCS(=O)(=O)NCBr | [CH2]CN + O=[S](=O)NCBr | 335 |
| acetamido | CC(=O)NCS(=O)(=O)NCBr | [CH2]NC(C)=O + O=[S](=O)NCBr | 283 |
| methoxycarbonyl | COC(=O)CS(=O)(=O)NCBr | [CH2]C(=O)OC + O=[S](=O)NCBr | 295 |
| methyl | CCS(=O)(=O)NCBr | [CH2]C + O=[S](=O)NCBr | 319 |
| benzyl | O=S(=O)(CCc1ccccc1)NCBr | O=[S](=O)NCBr + [CH2]Cc1ccccc1 | 331 |
| ethyl | CCCS(=O)(=O)NCBr | [CH2]CC + O=[S](=O)NCBr | 321 |
| chloro | O=S(=O)(CCl)NCBr | O=[S](=O)NCBr + [CH2]Cl | 291 |
| acetoxy | CC(=O)OCS(=O)(=O)NCBr | [CH2]OC(C)=O + O=[S](=O)NCBr | 294 |
| mercapto | O=S(=O)(CS)NCBr | O=[S](=O)NCBr + [CH2]S | 290 |
| methoxy | COCS(=O)(=O)NCBr | [CH2]OC + O=[S](=O)NCBr | 285 |
| hydroxymethyl | O=S(=O)(CCO)NCBr | O=[S](=O)NCBr + [CH2]CO | 324 |
| bromo | O=S(=O)(CBr)NCBr | O=[S](=O)NCBr + [CH2]Br | 297 |
| cyclopropyl | O=S(=O)(CC1CC1)NCBr | O=[S](=O)NCBr + [CH2]C1CC1 | 311 |
| H | CS(=O)(=O)NCBr | [CH3] + O=[S](=O)NCBr | 317 |
| formyl | O=CCS(=O)(=O)NCBr | [CH2]C=O + O=[S](=O)NCBr | 278 |
| ethynyl | C#CCS(=O)(=O)NCBr | C#C[CH2] + O=[S](=O)NCBr | 260 |
| hydroxy | O=S(=O)(CO)NCBr | O=[S](=O)NCBr + [CH2]O | 301 |
| carbamoyl | NC(=O)CS(=O)(=O)NCBr | [CH2]C(N)=O + O=[S](=O)NCBr | 295 |
| fluoro | O=S(=O)(CF)NCBr | O=[S](=O)NCBr + [CH2]F | 298 |
| trifluoromethyl | O=S(=O)(CC(F)(F)F)NCBr | O=[S](=O)NCBr + [CH2]C(F)(F)F | 300 |
| amino | NCS(=O)(=O)NCBr | [CH2]N + O=[S](=O)NCBr | 292 |
| cyano | N#CCS(=O)(=O)NCBr | [CH2]C#N + O=[S](=O)NCBr | 265 |
| dimethylamino | CN(C)CS(=O)(=O)NCBr | [CH2]N(C)C + O=[S](=O)NCBr | 279 |
| methylthio | CSCS(=O)(=O)NCBr | [CH2]SC + O=[S](=O)NCBr | 277 |
| nitro | O=[N+]([O-])CS(=O)(=O)NCBr | [CH2][N+](=O)[O-] + O=[S](=O)NCBr | 285 |

| substituent | molecule | product | bond dissociation enthalpy (kJ/mol) |
| --- | --- | --- | --- |
| fluoro | CS(=O)(=O)COC(=S)CF | CS(=O)(=O)CO[C]=S + [CH2]F | 371 |
| 2-thienyl | CS(=O)(=O)COC(=S)Cc1cccs1 | CS(=O)(=O)CO[C]=S + [CH2]c1cccs1 | 327 |
| fluoromethyl | CS(=O)(=O)COC(=S)CCF | CS(=O)(=O)CO[C]=S + [CH2]CF | 384 |
| ethyl | CCCC(=S)OCS(C)(=O)=O | [CH2]CC + CS(=O)(=O)CO[C]=S | 385 |
| formyl | CS(=O)(=O)COC(=S)CC=O | CS(=O)(=O)CO[C]=S + [CH2]C=O | 349 |
| H | CC(=S)OCS(C)(=O)=O | [CH3] + CS(=O)(=O)CO[C]=S | 386 |

| substituent | molecule | product | bond dissociation enthalpy (kJ/mol) |
| --- | --- | --- | --- |
| fluoromethyl | COCC(CCF)(OC)OC | COCC([CH]CF)(OC)OC + [H] | 423 |
| hydroxy | COCC(CO)(OC)OC | COCC([CH]O)(OC)OC + [H] | 396 |
| methoxycarbonyl | COCC(CC(=O)OC)(OC)OC | COCC([CH]C(=O)OC)(OC)OC + [H] | 412 |
| dimethylphosphino | COCC(CP(C)C)(OC)OC | COCC([CH]P(C)C)(OC)OC + [H] | 404 |
| H | COCC(C)(OC)OC | [CH2]C(COC)(OC)OC + [H] | 434 |
| carbamoyl | COCC(CC(N)=O)(OC)OC | COCC([CH]C(N)=O)(OC)OC + [H] | 408 |
| methylsulfonyl | COCC(CS(C)(=O)=O)(OC)OC | COCC([CH]S(C)(=O)=O)(OC)OC + [H] | 426 |